# Bonds broken and formed, computed (gas phase, 298.15 K, bond dissociation enthalpies in kJ/mol, from a machine-learned potential, ±1.8 kJ/mol)

COCCO[SiH3] + N -> N[SiH3] + COCCO: ΔH 44 kJ/mol
  broken: Si-O in COCCO[SiH3] 474, N-H in N 449
  formed: Si-N in N[SiH3] 432, O-H in COCCO 447

COC[SiH2]OC + S -> CO[SiH2]S + COC: ΔH -72 kJ/mol
  broken: Si-C in COC[SiH2]OC 343, S-H in S 380
  formed: Si-S in CO[SiH2]S 393, C-H in COC 402

COC[SiH2]OCCC(C)=O + N -> COCN + CC(=O)CCO[SiH3]: ΔH 45 kJ/mol
  broken: C-Si in COC[SiH2]OCCC(C)=O 348, N-H in N 449
  formed: C-N in COCN 368, Si-H in CC(=O)CCO[SiH3] 384